## Calculated bonds broken and formed (gas phase, 298.15 K, bond dissociation enthalpies in kJ/mol, from a machine-learned potential, ±2 kJ/mol)

C#CCNC(=O)NC + N → CNN + C#CCNC=O
Broken: N-C in C#CCNC(=O)NC 392.7, N-H in N 448.6
Formed: N-N in CNN 268.9, C-H in C#CCNC=O 395.2
ΔH = 841.3 - 664.1 = 177.2 kJ/mol

C#CCNC(=O)NCC(F)(F)F + N → NNCC(F)(F)F + C#CCNC=O
Broken: N-C in C#CCNC(=O)NCC(F)(F)F 397.5, N-H in N 448.6
Formed: N-N in NNCC(F)(F)F 275.3, C-H in C#CCNC=O 395.2
ΔH = 846.1 - 670.5 = 175.6 kJ/mol